**Enthalpies of isomers, computed (gas phase, 298.15 K)**

C12H15NO3 (±0.7 kcal/mol):

isomer: relative enthalpy (kcal/mol)
- O=C(O)CCC(=O)NCCc1ccccc1: 0.0
- COc1ccc(CC(=O)NC[C@H]2CO2)cc1: 57.5

C9H18N2S (±0.5 kcal/mol):

- NCN1C[C@H](S)[C@H]2CCCC[C@@H]21: 0.0
- CC(C)(C)NC(=S)NC1CCC1: 6.2
- C1CC[C@H]2CSCNC[C@H]2NC1: 11.6

C9H14F2O3S2 (±0.3 kcal/mol):

- CO[C@]12CSC[C@@]1(C(F)F)[C@H](S(C)(=O)=O)C2: 0.0
- CO[C@]12CSC[C@@]1(C(F)F)[C@@H](S(C)(=O)=O)C2: 2.7
- CO[C@]12CSC[C@]1(C(F)F)[C@H](S(C)(=O)=O)C2: 23.9
- CO[C@]12CSC[C@]1(C(F)F)[C@@H](S(C)(=O)=O)C2: 26.3

C12H11F3O (±0.3 kcal/mol):

- C=C(/C=C/c1ccc(OC)cc1)C(F)(F)F: 0.0
- C=C(/C=C\c1ccc(OC)cc1)C(F)(F)F: 4.3

C3H6Si (±0.2 kcal/mol):

- CC#C[SiH3]: 0.0
- C#CC[SiH3]: 9.5
- [SiH3]C1=CC1: 26.4
- [SiH3]C1C=C1: 33.7

C8H12O4S (±0.2 kcal/mol):

- CC(=O)C[C@H](C=O)/C=C/S(C)(=O)=O: 0.0
- CC(=O)C[C@H](C=O)/C=C\S(C)(=O)=O: 1.3

C10H17N5O2S2 (±0.3 kcal/mol):

- O=S(=O)(Nc1ccns1)[C@H]1CNC[C@@H]2NCNC[C@H]12: 0.0
- O=S(=O)(Nc1ccns1)[C@H]1CNC[C@@H]2NCNC[C@@H]12: 0.5
- O=S(=O)(Nc1ccns1)[C@H]1CNC[C@H]2NCNC[C@@H]21: 3.9
- O=S(=O)(Nc1ccns1)[C@H]1CNC[C@H]2NCNC[C@H]21: 7.1

C7H12O3 (±0.2 kcal/mol):

- COC(=O)[C@H]1O[C@@H]1C(C)C: 0.0
- COC(=O)[C@H]1O[C@H]1C(C)C: 0.6